Effects of one substituent, computed (isolated molecules, 298.15 K, ±0.4 kcal/mol)

Bond dissociation enthalpy

substituent: molecule; product; bond dissociation enthalpy (kcal/mol)
H: c1ccnnc1; [c]1cccnn1 + [H]; 108.7
benzyl: c1ccc(Cc2cccnn2)cc1; [c]1ccc(Cc2ccccc2)nn1 + [H]; 108.7
methyl: Cc1cccnn1; Cc1cc[c]nn1 + [H]; 108.8
aminomethyl: NCc1cccnn1; NCc1cc[c]nn1 + [H]; 108.8
ethyl: CCc1cccnn1; CCc1cc[c]nn1 + [H]; 108.8
isopropyl: CC(C)c1cccnn1; CC(C)c1cc[c]nn1 + [H]; 108.9
methylthio: CSc1cccnn1; CSc1cc[c]nn1 + [H]; 109.0
tert-butyl: CC(C)(C)c1cccnn1; CC(C)(C)c1cc[c]nn1 + [H]; 109.1
vinyl: C=Cc1cccnn1; C=Cc1cc[c]nn1 + [H]; 109.1
cyclopropyl: c1cnnc(C2CC2)c1; [c]1ccc(C2CC2)nn1 + [H]; 109.2
phenyl: c1ccc(-c2cccnn2)cc1; [c]1ccc(-c2ccccc2)nn1 + [H]; 109.2
acetyl: CC(=O)c1cccnn1; CC(=O)c1cc[c]nn1 + [H]; 109.3
ethynyl: C#Cc1cccnn1; C#Cc1cc[c]nn1 + [H]; 109.3
methoxycarbonyl: COC(=O)c1cccnn1; COC(=O)c1cc[c]nn1 + [H]; 109.4
mercapto: Sc1cccnn1; Sc1cc[c]nn1 + [H]; 109.4
hydroxymethyl: OCc1cccnn1; OCc1cc[c]nn1 + [H]; 109.4
methoxy: COc1cccnn1; COc1cc[c]nn1 + [H]; 109.4
formyl: O=Cc1cccnn1; O=Cc1cc[c]nn1 + [H]; 109.4
amino: Nc1cccnn1; Nc1cc[c]nn1 + [H]; 109.5
bromo: Brc1cccnn1; Brc1cc[c]nn1 + [H]; 109.6
carbamoyl: NC(=O)c1cccnn1; NC(=O)c1cc[c]nn1 + [H]; 109.6
dimethylamino: CN(C)c1cccnn1; CN(C)c1cc[c]nn1 + [H]; 109.6
methylsulfonyl: CS(=O)(=O)c1cccnn1; CS(=O)(=O)c1cc[c]nn1 + [H]; 109.6
acetoxy: CC(=O)Oc1cccnn1; CC(=O)Oc1cc[c]nn1 + [H]; 109.7
chloro: Clc1cccnn1; Clc1cc[c]nn1 + [H]; 109.7
hydroxy: Oc1cccnn1; Oc1cc[c]nn1 + [H]; 109.9
cyano: N#Cc1cccnn1; N#Cc1cc[c]nn1 + [H]; 110.0
trifluoromethyl: FC(F)(F)c1cccnn1; FC(F)(F)c1cc[c]nn1 + [H]; 110.0
acetamido: CC(=O)Nc1cccnn1; CC(=O)Nc1cc[c]nn1 + [H]; 110.0
carboxy: O=C(O)c1cccnn1; O=C(O)c1cc[c]nn1 + [H]; 110.1
fluoro: Fc1cccnn1; Fc1cc[c]nn1 + [H]; 110.1
nitro: O=[N+]([O-])c1cccnn1; O=[N+]([O-])c1cc[c]nn1 + [H]; 110.5

Deprotonation enthalpy

substituent: molecule; product; deprotonation enthalpy (kcal/mol)
nitro: CC(N)C[N+](=O)[O-]; CC(N)[CH-][N+](=O)[O-]; 352.0
formyl: CC(N)CC=O; CC(N)[CH-]C=O; 361.2
acetyl: CC(=O)CC(C)N; CC(=O)[CH-]C(C)N; 362.7
carboxy: CC(N)CC(=O)O; CC(N)[CH-]C(=O)O; 365.2
methylsulfonyl: CC(N)CS(C)(=O)=O; CC(N)[CH-]S(C)(=O)=O; 366.0
methoxycarbonyl: COC(=O)CC(C)N; COC(=O)[CH-]C(C)N; 368.1
cyano: CC(N)CC#N; CC(N)[CH-]C#N; 371.0
carbamoyl: CC(N)CC(N)=O; CC(N)[CH-]C(N)=O; 371.4